Computed reaction energies (gas phase, 298.15 K, from a machine-learned potential, ±0.6 kcal/mol):

reaction: ΔH (kcal/mol) | ΔG (kcal/mol) | log10 K
- FCC1C=CC=C1 + Cl = FCC1C=CC(Cl)C1: -11.9 | -1.3 | 1.0
- FCC1C=CC=C1 + O = OC1C=CC(CF)C1: -6.4 | 4.6 | -3.4
- FCC1C=CC=C1 + Cl = FCC1C=CCC1Cl: -11.3 | -0.6 | 0.5
- FCC1C=CC=C1 + C=C = FCC1C2C=CC1CC2: -25.4 | -11.6 | 8.5
- Fc1ccc(C2C=CC=C2)cc1 + ClCl = Fc1ccc(C2C=CC=C2)c(Cl)c1 + Cl: -28.5 | -27.8 | 20.4
- Fc1ccc(C2C=CC=C2)cc1 + O = OC1CC=CC1c1ccc(F)cc1: -6.8 | 4.8 | -3.5
- Fc1ccc(C2C=CC=C2)cc1 + Cl = Fc1ccc(C2C=CCC2Cl)cc1: -11.9 | -1.1 | 0.8
- Fc1ccc(C2C=CC=C2)cc1 + ClCl = Fc1ccc(C2(Cl)C=CC=C2)cc1 + Cl: -26.2 | -25.4 | 18.6
- N#CCC1C=CC=C1 + [H][H] = N#CCC1C=CCC1: -25.4 | -16.6 | 12.2
- N#CCC1C=CC=C1 + ClCl = N#CCC1(Cl)C=CC=C1 + Cl: -26.7 | -26.0 | 19.1
- N#CCC1C=CC=C1 + Cl = N#CCC1C=CCC1Cl: -11.6 | -1.0 | 0.7
- N#CCC1C=CC=C1 + BrBr = N#CCC1C=CC(Br)C1Br: -25.0 | -13.7 | 10.0